Reaction enthalpies from bond strengths (computed, isolated molecules, 298.15 K, bond dissociation enthalpies in kJ/mol, ±1.8 kJ/mol):

C#CN + OO → C#CNO + O; broken N-H in C#CN 363, O-O in OO 210; formed N-O in C#CNO 181, H-O in O 496; ΔH 573 - 677 = -104 kJ/mol

C=CC(C)CCl + Cl → ClCCl + C=CCC; broken C-C in C=CC(C)CCl 305, Cl-H in Cl 431; formed C-Cl in ClCCl 330, C-H in C=CCC 353; ΔH 736 - 683 = 53 kJ/mol